Distorted molecules, computed positions (Å) and forces (kcal/mol/Å, ±0.2). Atoms in the order of the SMILES, hydrogens last

**O=C(O)C[C@@H]1CC[C@@H]1S**

Energy above the relaxed shape: 60.4 kcal/mol

O1: at (2.134, 0.631, -1.153); force (132.6, -0.6, 111.8)
C2: at (1.153, 0.493, -1.675); force (-153.5, 25.2, -195.1)
O3: at (1.073, 1.024, -3.062); force (-74.1, -38.2, 47.0)
C4: at (-0.271, -0.039, -1.406); force (58.0, 100.5, 129.1)
C5: at (-0.010, -0.699, 0.001); force (-25.3, 17.2, -12.6)
C6: at (-1.293, -1.127, 0.761); force (20.4, 6.0, -4.4)
C7: at (-0.681, -0.500, 1.991); force (50.9, -128.8, 56.2)
C8: at (0.419, 0.243, 1.262); force (-66.0, -14.0, -31.3)
S9: at (-0.205, 1.933, 1.308); force (55.1, 24.5, -49.5)
H10: at (1.892, 1.290, -3.374); force (61.4, 18.0, -10.8)
H11: at (-0.639, -0.709, -2.031); force (-25.5, -66.2, -74.3)
H12: at (-1.010, 0.895, -1.386); force (39.3, -45.3, 5.6)
H13: at (0.707, -1.544, -0.120); force (-9.6, 15.8, 4.4)
H14: at (-2.116, -0.517, 0.545); force (-29.8, 18.9, -26.7)
H15: at (-1.604, -2.168, 0.672); force (5.8, 1.6, 12.1)
H16: at (-1.224, -0.193, 2.818); force (-35.0, 43.0, 22.1)
H17: at (-0.238, -1.434, 2.608); force (-0.3, 38.8, -32.1)
H18: at (1.381, 0.095, 1.629); force (36.7, 3.8, 9.9)
H19: at (0.788, 2.524, 0.369); force (-41.1, -20.2, 38.4)

**CN(C)CC[N+](=O)[O-]**

Energy above the relaxed shape: 19.0 kcal/mol

C1: at (-1.893, 0.621, 0.509); force (1.8, -25.2, -40.7)
N2: at (-0.667, 0.196, -0.210); force (3.2, 15.7, 68.6)
C3: at (-0.286, 1.281, -1.093); force (36.7, -49.0, -31.9)
C4: at (0.337, -0.048, 0.897); force (18.6, 14.9, -42.2)
C5: at (1.525, -0.773, 0.327); force (5.6, 39.1, -111.4)
N6: at (1.100, -2.020, -0.465); force (-14.9, 1.1, 127.4)
O7: at (1.325, -2.154, -1.601); force (14.6, -1.4, -77.3)
O8: at (0.573, -2.852, 0.291); force (-0.6, 1.2, -16.6)
H9: at (-2.645, 0.689, -0.243); force (-17.1, 8.7, -14.0)
H10: at (-2.249, -0.157, 1.141); force (1.7, -13.1, 19.2)
H11: at (-1.833, 1.556, 1.005); force (8.2, 21.9, 16.0)
H12: at (0.643, 0.974, -1.619); force (-12.1, 0.5, 1.4)
H13: at (-1.034, 1.360, -1.866); force (-6.7, 10.2, -0.5)
H14: at (0.003, 2.187, -0.640); force (-7.2, 33.1, 21.0)
H15: at (-0.101, -0.695, 1.628); force (-10.2, -2.2, 11.2)
H16: at (0.801, 0.873, 1.370); force (-22.1, -13.7, -7.5)
H17: at (2.245, -1.014, 1.020); force (30.1, -24.7, 38.6)
H18: at (2.102, -0.177, -0.509); force (-29.4, -17.0, 38.8)

**O=C(Cc1ccc(Cl)cc1)OP(=O)(O)O**

Energy above the relaxed shape: 207.0 kcal/mol

O1: at (0.394, -0.723, -2.578); force (27.9, 77.4, 55.8)
C2: at (0.501, 0.247, -1.741); force (90.0, -144.1, -33.3)
C3: at (-0.617, 1.039, -1.423); force (55.1, 121.8, 80.9)
C4: at (-1.112, 0.655, 0.035); force (21.6, 69.8, -101.0)
C5: at (-0.572, 1.391, 1.176); force (8.1, -25.9, -114.2)
C6: at (-1.002, 0.902, 2.304); force (38.9, 71.8, 173.3)
C7: at (-2.023, 0.072, 2.569); force (-42.5, -97.8, -146.1)
Cl8: at (-2.595, -0.570, 3.970); force (-7.6, -3.3, 50.9)
C9: at (-2.479, -0.640, 1.345); force (-23.1, 32.6, -41.9)
C10: at (-2.136, -0.251, -0.094); force (314.7, 324.9, 699.3)
O11: at (1.684, 0.387, -0.880); force (-18.0, -20.8, -59.1)
P12: at (3.122, -0.721, -1.023); force (-362.7, -132.1, -58.7)
O13: at (4.099, -0.153, -0.333); force (217.7, 107.3, 129.7)
O14: at (2.218, -2.080, -0.241); force (79.9, 68.2, 16.3)
O15: at (3.128, -1.094, -2.481); force (1.6, -17.6, -48.6)
H16: at (-1.250, 1.139, -2.209); force (-57.7, -20.7, -43.4)
H17: at (-0.191, 2.155, -1.492); force (-15.1, -43.6, 20.8)
H18: at (0.222, 2.178, 1.175); force (-20.6, -24.4, -14.3)
H19: at (-0.525, 1.418, 3.225); force (-20.1, -22.3, -27.7)
H20: at (-3.286, -1.372, 1.294); force (4.0, 0.0, 25.9)
H21: at (-2.469, -0.623, -0.675); force (-289.3, -327.3, -535.4)
H22: at (2.508, -1.992, 0.742); force (-18.9, -7.2, -56.7)
H23: at (2.268, -1.339, -2.943); force (16.0, 13.3, 27.6)

**O=Cc1cc(CCO)no1**

Energy above the relaxed shape: 7.5 kcal/mol

O1: at (-3.526, -1.733, 0.278); force (-65.9, 16.5, -15.2)
C2: at (-2.535, -2.231, 0.665); force (67.2, -19.2, 16.0)
C3: at (-1.244, -1.596, 0.362); force (28.0, -45.3, 35.1)
C4: at (-0.876, -0.491, -0.283); force (12.9, 19.6, -8.9)
C5: at (0.527, -0.454, -0.161); force (39.1, -39.8, 28.7)
C6: at (1.538, 0.501, -0.667); force (16.5, 11.2, -33.6)
C7: at (1.423, 1.879, -0.052); force (-17.6, 2.2, 3.1)
O8: at (0.168, 2.385, -0.469); force (-21.3, 18.2, 1.3)
N9: at (1.005, -1.508, 0.557); force (-32.9, 30.7, -24.5)
O10: at (-0.117, -2.245, 0.899); force (-26.6, 20.0, -16.9)
H11: at (-2.431, -3.166, 1.261); force (-9.9, 5.0, -3.7)
H12: at (-1.475, 0.256, -0.748); force (-7.5, 2.6, -4.8)
H13: at (1.450, 0.592, -1.797); force (0.3, 0.0, 30.3)
H14: at (2.564, 0.147, -0.470); force (-12.6, -4.7, 0.5)
H15: at (1.445, 1.811, 1.044); force (6.3, 0.5, -4.6)
H16: at (2.193, 2.533, -0.433); force (12.4, 1.4, 2.4)
H17: at (-0.055, 3.243, -0.060); force (11.7, -19.0, -5.2)

**O=C(O)C/C(Cc1cccs1)=N/O**

Energy above the relaxed shape: 43.4 kcal/mol

O1: at (-0.709, 0.443, -2.334); force (-3.1, 9.1, -25.8)
C2: at (-0.681, -0.680, -1.901); force (-34.9, 40.9, 14.4)
O3: at (-1.650, -1.581, -2.146); force (7.6, -5.7, 0.1)
C4: at (0.269, -1.027, -0.881); force (68.7, -164.7, -104.3)
C5: at (1.456, -0.273, -0.679); force (8.9, 66.6, 35.2)
C6: at (1.104, 0.943, 0.141); force (17.6, 15.6, 8.6)
C7: at (-0.049, 0.715, 1.068); force (0.5, 2.6, 1.4)
C8: at (-1.353, 1.097, 0.909); force (1.2, -0.1, 1.2)
C9: at (-2.194, 0.663, 1.972); force (0.0, -0.3, -0.2)
C10: at (-1.513, -0.047, 2.917); force (-0.7, -0.3, 0.3)
S11: at (0.149, -0.181, 2.526); force (0.5, 0.5, -0.2)
N12: at (2.626, -0.529, -1.125); force (-9.0, -12.5, -6.0)
O13: at (3.551, 0.459, -0.757); force (-5.3, -1.9, 0.6)
H14: at (-2.300, -1.138, -2.705); force (3.0, 0.4, -0.6)
H15: at (-0.067, -1.695, -0.157); force (-18.8, -9.7, 39.6)
H16: at (0.863, -2.097, -1.595); force (-34.6, 55.9, 35.7)
H17: at (1.990, 1.262, 0.686); force (-0.9, 3.6, 1.7)
H18: at (0.841, 1.747, -0.549); force (-0.1, 0.1, -0.4)
H19: at (-1.689, 1.662, 0.053); force (-0.3, 0.4, -0.7)
H20: at (-3.251, 0.869, 2.031); force (-0.1, 0.1, 0.1)
H21: at (-1.894, -0.486, 3.825); force (0.1, 0.3, -0.3)
H22: at (4.365, 0.120, -1.135); force (-0.5, -0.8, -0.3)

**C#CCCO/C=C\CC(C)=O**

Energy above the relaxed shape: 7.4 kcal/mol

C1: at (-2.769, -3.977, -1.734); force (-0.7, -2.7, 0.2)
C2: at (-2.422, -3.005, -1.146); force (14.3, 42.2, 23.9)
C3: at (-1.905, -1.796, -0.497); force (-2.2, 20.9, -38.4)
C4: at (-0.415, -1.639, -0.791); force (17.3, -9.3, 46.4)
O5: at (0.144, -0.490, -0.145); force (-11.8, 24.5, -9.6)
C6: at (-0.154, 0.727, -0.763); force (3.3, -78.6, -31.9)
C7: at (-0.034, 1.873, -0.186); force (-5.7, 47.6, 36.8)
C8: at (0.289, 2.061, 1.259); force (32.2, 18.7, -5.0)
C9: at (1.787, 2.459, 1.362); force (-10.1, -8.3, -7.2)
C10: at (2.794, 1.319, 1.237); force (-24.3, 11.1, 10.2)
O11: at (2.116, 3.617, 1.477); force (1.1, -2.7, 1.7)
H12: at (-3.094, -4.847, -2.159); force (-12.8, -33.8, -19.3)
H13: at (-2.439, -0.884, -0.884); force (9.3, -20.0, 5.7)
H14: at (-2.048, -1.796, 0.550); force (-4.8, -4.8, 25.9)
H15: at (-0.200, -1.650, -1.827); force (2.2, 4.7, -27.7)
H16: at (0.183, -2.445, -0.320); force (-14.9, 2.7, -9.4)
H17: at (-0.395, 0.614, -1.816); force (-1.8, 2.5, 0.4)
H18: at (-0.243, 2.756, -0.754); force (0.8, 5.5, -7.4)
H19: at (0.133, 1.163, 1.796); force (-4.1, -23.8, 12.0)
H20: at (-0.274, 2.857, 1.718); force (-6.0, 6.4, -0.9)
H21: at (3.756, 1.745, 1.053); force (14.4, 1.5, -2.4)
H22: at (2.480, 0.630, 0.461); force (1.0, -2.4, -2.0)
H23: at (2.776, 0.789, 2.192); force (3.3, -1.9, -2.0)

**C[S@@](=O)[C@H](CN)Cc1ccc(N)cc1**

Energy above the relaxed shape: 49.2 kcal/mol

C1: at (1.980, -0.259, -1.095); force (-95.7, -57.9, 113.8)
S2: at (0.447, -0.735, -1.967); force (20.2, -80.6, -35.4)
O3: at (0.857, -1.943, -2.920); force (-14.3, 63.0, 35.7)
C4: at (-0.476, -1.627, -0.580); force (38.3, 2.0, 21.6)
C5: at (-1.114, -2.914, -1.050); force (-18.9, 7.4, -65.4)
N6: at (-0.153, -3.997, -1.227); force (20.8, 58.3, 44.7)
C7: at (-1.514, -0.644, -0.070); force (40.9, -24.7, 121.0)
C8: at (-0.832, 0.628, 0.528); force (-37.1, -69.3, -15.0)
C9: at (-0.922, 1.787, -0.159); force (45.0, 64.7, 23.4)
C10: at (-0.219, 2.917, 0.342); force (2.6, -34.0, 27.8)
C11: at (0.541, 2.928, 1.568); force (-52.2, -55.8, -28.5)
N12: at (1.146, 4.039, 2.051); force (-15.7, -2.4, -135.7)
C13: at (0.508, 1.711, 2.304); force (-16.3, -8.6, -59.1)
C14: at (-0.156, 0.561, 1.720); force (37.8, 37.5, 60.0)
H15: at (1.606, 0.408, -0.227); force (21.4, -18.4, -33.4)
H16: at (2.361, -1.223, -0.656); force (-1.9, 24.3, -13.7)
H17: at (2.576, 0.180, -1.745); force (64.7, 47.0, -66.2)
H18: at (0.308, -1.916, 0.234); force (-29.2, 15.9, -30.0)
H19: at (-1.665, -2.690, -2.091); force (17.6, -6.7, 49.4)
H20: at (-1.868, -3.147, -0.302); force (-1.1, -6.8, -1.4)
H21: at (-0.558, -4.784, -1.565); force (-47.3, -68.9, -16.2)
H22: at (0.409, -3.734, -1.993); force (27.3, 18.6, -18.3)
H23: at (-2.030, -1.211, 0.863); force (16.2, 30.0, -50.7)
H24: at (-2.199, -0.393, -0.790); force (-40.7, 12.2, -38.8)
H25: at (-1.427, 1.921, -1.083); force (-11.4, -4.8, -12.9)
H26: at (-0.357, 3.783, -0.214); force (3.2, 39.3, -17.6)
H27: at (0.849, 4.869, 1.600); force (1.5, 18.7, 5.2)
H28: at (1.326, 4.019, 2.941); force (28.1, 10.4, 135.6)
H29: at (1.084, 1.679, 3.201); force (1.0, -9.9, 14.4)
H30: at (-0.107, -0.324, 2.361); force (-5.1, -0.4, -14.1)

**N#Cc1ccc(/C=C/C=C\C=C\B(O)O)cc1**

Energy above the relaxed shape: 139.4 kcal/mol

N1: at (3.395, 4.789, -4.320); force (-77.6, -95.7, 153.8)
C2: at (2.871, 4.179, -3.337); force (70.1, 105.6, -165.8)
C3: at (2.137, 3.509, -2.321); force (25.8, -72.8, -32.7)
C4: at (2.187, 3.994, -1.061); force (60.2, 147.2, -10.9)
C5: at (1.782, 3.379, 0.052); force (10.9, 94.2, 51.1)
C6: at (1.242, 2.226, -0.060); force (-103.7, -210.0, -38.1)
C7: at (0.574, 1.452, 1.038); force (-6.8, -38.4, 3.0)
C8: at (-0.040, 0.159, 1.004); force (23.0, 130.1, 107.1)
C9: at (-0.649, -0.281, 2.280); force (-3.7, -74.8, -9.1)
C10: at (-1.211, -1.571, 2.454); force (-10.4, 68.2, -77.7)
C11: at (-1.645, -2.352, 1.192); force (-5.9, -53.9, 200.7)
C12: at (-2.109, -3.603, 1.529); force (-25.4, 34.0, -107.2)
B13: at (-2.639, -4.528, 0.377); force (51.5, -18.9, -31.9)
O14: at (-2.249, -4.353, -0.968); force (-96.7, -127.2, 57.8)
O15: at (-3.178, -5.730, 0.696); force (-22.6, -47.0, -48.7)
C16: at (1.128, 1.521, -1.345); force (81.9, 53.3, -77.2)
C17: at (1.785, 2.099, -2.570); force (-83.6, 152.7, 403.9)
H18: at (2.656, 5.130, -0.930); force (-30.4, -70.9, -10.6)
H19: at (1.672, 3.951, 0.959); force (11.6, -2.9, 7.3)
H20: at (0.632, 1.928, 2.020); force (-1.5, -3.2, -3.8)
H21: at (-0.198, -0.280, 0.123); force (-11.6, -46.8, -70.0)
H22: at (-0.530, 0.292, 3.185); force (7.5, 9.5, -3.1)
H23: at (-1.623, -1.874, 3.406); force (2.5, -1.7, -0.3)
H24: at (-1.138, -2.191, 0.375); force (45.9, 27.2, -106.7)
H25: at (-2.565, -3.748, 2.425); force (-14.6, -8.1, 67.4)
H26: at (-1.796, -3.642, -1.165); force (77.0, 125.9, -31.0)
H27: at (-3.313, -6.389, -0.103); force (10.8, 55.4, 54.9)
H28: at (0.874, 0.502, -1.519); force (-14.3, -13.1, 17.2)
H29: at (1.897, 1.852, -3.399); force (30.3, -117.9, -299.5)